# Isomers, calculated (gas phase, 298.15 K)

## C18H16N4O (±4 kJ/mol)

isomer: ΔH relative to the lowest isomer listed (kJ/mol)
C#Cc1cnc2cc([C@H](CNC(C)=O)c3cnc[nH]3)ccc2c1: 97.2
Cc1nccc2c(CC(=O)c3cncc4c3CCC4)ncnc12: 0.0

## C14H10F3N5O2 (±4 kJ/mol)

O=[N+]([O-])C[C@](F)(c1cnc(C(F)F)cn1)c1cccc2n[nH]cc12: 124.5
N#C[C@H](C/C=C\c1ccccc1)C(=O)n1nnnc1OC(F)(F)F: 0.0

## C7H13NOS (±0.8 kJ/mol)

C1N[C@H]2CCSCC[C@H]2O1: 11.7
C1N[C@H]2CCSCC[C@@H]2O1: 0.0